## Reaction enthalpies from bond strengths, computed (gas phase, 298.15 K, bond dissociation enthalpies in kJ/mol, from a machine-learned potential, ±2 kJ/mol)

CC(CC=O)C(=O)O + Br → O=CBr + CC(C)C(=O)O
Broken: C-C in CC(CC=O)C(=O)O 355, Br-H in Br 365
Formed: C-Br in O=CBr 283, C-H in CC(C)C(=O)O 427
ΔH = 720 - 710 = 10 kJ/mol